**Conformers (computed, isolated molecules, atoms numbered as in the SMILES, hydrogens last, ±0.004 eV)**

NC(=O)N1C[C@@H](CCn2ccnc2)C[C@H]2N[C@@H]3NCNC[C@@]321

| conformer | shape | ΔE (eV) |
| --- | --- | --- |
| 1 | H23-N1-C2-O3 -14°; N1-C2-N4-C5 169°; C5-C6-C7-C8 59°; C6-C7-C8-N9 -170°; C7-C8-N9-C10 98°; hydrogen bond N1-H···N18 2.07 Å | 0.000 |
| 2 | H23-N1-C2-O3 170°; N1-C2-N4-C5 172°; C5-C6-C7-C8 52°; C6-C7-C8-N9 69°; C7-C8-N9-C10 56°; hydrogen bond N1-H···N18 2.15 Å | 0.045 |
| 3 | H23-N1-C2-O3 148°; N1-C2-N4-C5 -15°; C5-C6-C7-C8 -179°; C6-C7-C8-N9 177°; C7-C8-N9-C10 78° | 0.177 |
| 4 | H23-N1-C2-O3 13°; N1-C2-N4-C5 -3°; C5-C6-C7-C8 -68°; C6-C7-C8-N9 -55°; C7-C8-N9-C10 -68° | 0.211 |
| 5 | H23-N1-C2-O3 -12°; N1-C2-N4-C5 -8°; C5-C6-C7-C8 60°; C6-C7-C8-N9 -177°; C7-C8-N9-C10 84° | 0.241 |

NC(=O)N1C[C@@H](N)c2ccccc21

| conformer | shape | ΔE (eV) |
| --- | --- | --- |
| 1 | H14-N1-C2-O3 156°; N1-C2-N4-C5 -8°; C5-C6-N7-H19 67° | 0.000 |
| 2 | H14-N1-C2-O3 14°; N1-C2-N4-C5 175°; C5-C6-N7-H19 -65° | 0.018 |
| 3 | H14-N1-C2-O3 -148°; N1-C2-N4-C5 -173°; C5-C6-N7-H19 -58° | 0.032 |
| 4 | H14-N1-C2-O3 -14°; N1-C2-N4-C5 -170°; C5-C6-N7-H19 168° | 0.044 |
| 5 | H14-N1-C2-O3 152°; N1-C2-N4-C5 2°; C5-C6-N7-H19 157° | 0.071 |

NC(=O)N1C[C@@]1(N)[C@@H](OCc1ccccc1)c1ncon1

| conformer | shape | ΔE (eV) |
| --- | --- | --- |
| 1 | H22-N1-C2-O3 -18°; N1-C2-N4-C5 -159°; C5-C6-N7-H26 -156°; C5-C6-C8-O9 164°; C6-C8-O9-C10 -165° | 0.000 |
| 2 | H22-N1-C2-O3 -163°; N1-C2-N4-C5 -152°; C5-C6-N7-H26 -137°; C5-C6-C8-O9 43°; C6-C8-O9-C10 -156°; hydrogen bond N1-H···N18 2.18 Å | 0.002 |
| 3 | H22-N1-C2-O3 -18°; N1-C2-N4-C5 -152°; C5-C6-N7-H26 -18°; C5-C6-C8-O9 44°; C6-C8-O9-C10 -155°; hydrogen bond N1-H···N18 2.19 Å | 0.003 |
| 4 | H22-N1-C2-O3 163°; N1-C2-N4-C5 -172°; C5-C6-N7-H26 -159°; C5-C6-C8-O9 152°; C6-C8-O9-C10 -162° | 0.048 |
| 5 | H22-N1-C2-O3 18°; N1-C2-N4-C5 150°; C5-C6-N7-H26 76°; C5-C6-C8-O9 148°; C6-C8-O9-C10 -144° | 0.048 |

NC(=O)N1C[C@@]1(N)[C@H](OCc1ccccc1)c1ncon1

| conformer | shape | ΔE (eV) |
| --- | --- | --- |
| 1 | H22-N1-C2-O3 155°; N1-C2-N4-C5 -142°; C5-C6-N7-H26 -43°; C5-C6-C8-O9 22°; C6-C8-O9-C10 148° | 0.000 |
| 2 | H22-N1-C2-O3 -15°; N1-C2-N4-C5 53°; C5-C6-N7-H26 -31°; C5-C6-C8-O9 25°; C6-C8-O9-C10 146° | 0.014 |
| 3 | H22-N1-C2-O3 15°; N1-C2-N4-C5 -144°; C5-C6-N7-H26 -31°; C5-C6-C8-O9 24°; C6-C8-O9-C10 158° | 0.021 |
| 4 | H22-N1-C2-O3 19°; N1-C2-N4-C5 55°; C5-C6-N7-H26 118°; C5-C6-C8-O9 27°; C6-C8-O9-C10 148°; hydrogen bond N7-H···N18 2.19 Å | 0.031 |
| 5 | H22-N1-C2-O3 15°; N1-C2-N4-C5 -52°; C5-C6-N7-H26 -139°; C5-C6-C8-O9 -99°; C6-C8-O9-C10 124° | 0.034 |

NC(=O)N1C[C@@H]2CCCCC[C@H]2C[C@@H]1SC1(S(N)(=O)=O)SCCS1

| conformer | shape | ΔE (eV) |
| --- | --- | --- |
| 1 | H25-N1-C2-O3 -12°; N1-C2-N4-C5 -11°; C13-C14-S15-C16 79°; C14-S15-C16-S17 47°; S15-C16-S17-N18 45°; hydrogen bond N18-H···O3 1.91 Å | 0.000 |
| 2 | H25-N1-C2-O3 -143°; N1-C2-N4-C5 6°; C13-C14-S15-C16 156°; C14-S15-C16-S17 -170°; S15-C16-S17-N18 72° | 0.096 |
| 3 | H25-N1-C2-O3 12°; N1-C2-N4-C5 -172°; C13-C14-S15-C16 179°; C14-S15-C16-S17 -152°; S15-C16-S17-N18 -51° | 0.196 |
| 4 | H25-N1-C2-O3 11°; N1-C2-N4-C5 162°; C13-C14-S15-C16 54°; C14-S15-C16-S17 55°; S15-C16-S17-N18 62° | 0.205 |
| 5 | H25-N1-C2-O3 12°; N1-C2-N4-C5 -171°; C13-C14-S15-C16 179°; C14-S15-C16-S17 -150°; S15-C16-S17-N18 -168° | 0.234 |

NC(=O)N1C[C@@H]2CCCCC[C@H]2C[C@H]1SC1(S(N)(=O)=O)SCCS1

| conformer | shape | ΔE (eV) |
| --- | --- | --- |
| 1 | H25-N1-C2-O3 168°; N1-C2-N4-C5 5°; C13-C14-S15-C16 -82°; C14-S15-C16-S17 -47°; S15-C16-S17-N18 -48°; hydrogen bond N18-H···O3 1.90 Å | 0.000 |
| 2 | H25-N1-C2-O3 -12°; N1-C2-N4-C5 31°; C13-C14-S15-C16 -164°; C14-S15-C16-S17 -82°; S15-C16-S17-N18 -43°; hydrogen bond N18-H···O3 1.98 Å | 0.099 |
| 3 | H25-N1-C2-O3 150°; N1-C2-N4-C5 -168°; C13-C14-S15-C16 -148°; C14-S15-C16-S17 -68°; S15-C16-S17-N18 79° | 0.127 |
| 4 | H25-N1-C2-O3 -145°; N1-C2-N4-C5 -179°; C13-C14-S15-C16 -170°; C14-S15-C16-S17 71°; S15-C16-S17-N18 172°; hydrogen bond N1-H···O20 1.98 Å | 0.141 |
| 5 | H25-N1-C2-O3 -10°; N1-C2-N4-C5 72°; C13-C14-S15-C16 -147°; C14-S15-C16-S17 -69°; S15-C16-S17-N18 78° | 0.237 |